Calculated heats of reaction (gas phase, 298.15 K, machine-learned potential, ±0.03 eV)

reaction: type; heat of reaction (eV); ΔG (eV)
- Nc1ccc(Cl)cc1 + chlorine (ClCl) -> Nc1ccc(Cl)cc1Cl + hydrogen chloride (Cl): chlorination of the aromatic ring; -1.296; -1.268
- Nc1ccc(Cl)cc1 + nitric acid (O[N+](=O)[O-]) -> Nc1ccc(Cl)c([N+](=O)[O-])c1 + water (O): nitration of the aromatic ring with nitric acid; -1.036; -0.978
- Nc1ccc(N)cc1 + nitric acid (O[N+](=O)[O-]) -> Nc1ccc(N)c([N+](=O)[O-])c1 + water (O): nitration of the aromatic ring with nitric acid; -1.418; -1.357
- Nc1ccc(N)cc1 + chlorine (ClCl) -> Nc1ccc(N)c(Cl)c1 + hydrogen chloride (Cl): chlorination of the aromatic ring; -1.331; -1.319
- Nc1ccc(O)cc1 + nitric acid (O[N+](=O)[O-]) -> Nc1ccc(O)c([N+](=O)[O-])c1 + water (O): nitration of the aromatic ring with nitric acid; -1.491; -1.402
- Nc1ccc(O)cc1 + chlorine (ClCl) -> Nc1ccc(O)c(Cl)c1 + hydrogen chloride (Cl): chlorination of the aromatic ring; -1.342; -1.312
- OCc1ccc(O)cc1 + chlorine (ClCl) -> OCc1ccc(O)c(Cl)c1 + hydrogen chloride (Cl): chlorination of the aromatic ring; -1.332; -1.299
- OCc1ccc(O)cc1 + chlorine (ClCl) -> Oc1ccc(C(O)Cl)cc1 + hydrogen chloride (Cl): chlorination of a saturated carbon; -1.441; -1.403